Calculated conformers of NC(=O)c1ccc(CO)nc1 (gas phase, atoms numbered as in the SMILES, hydrogens last, from a machine-learned potential, ±0.004 eV)

{"conformer": "1", "shape": "H12-N1-C2-O3 160°; N1-C2-C4-C5 161°; C6-C7-C8-O9 -179°; C7-C8-O9-H18 -2°; hydrogen bond O9-H···N10 1.99 Å", "energy_above_the_lowest_ev": 0.000}
{"conformer": "2", "shape": "H12-N1-C2-O3 9°; N1-C2-C4-C5 -18°; C6-C7-C8-O9 -180°; C7-C8-O9-H18 1°; hydrogen bond O9-H···N10 1.98 Å", "energy_above_the_lowest_ev": 0.035}
{"conformer": "3", "shape": "H12-N1-C2-O3 9°; N1-C2-C4-C5 164°; C6-C7-C8-O9 -2°; C7-C8-O9-H18 179°", "energy_above_the_lowest_ev": 0.079}

19
NC(=O)c1ccc(CO)nc1 conformer 1, 0.000 eV
N -3.325 0.984 0.114
C -2.697 -0.191 -0.176
O -3.306 -1.193 -0.498
C -1.205 -0.175 -0.108
C -0.532 -1.395 -0.004
C 0.846 -1.395 0.059
C 1.522 -0.174 0.002
C 3.028 -0.106 0.068
O 3.505 1.210 0.012
N 0.892 0.991 -0.120
C -0.445 0.984 -0.173
H -2.858 1.693 0.646
H -4.328 0.946 0.168
H -1.109 -2.308 0.023
H 1.402 -2.318 0.148
H 3.440 -0.690 -0.761
H 3.360 -0.582 0.995
H 2.721 1.767 -0.092
H -0.911 1.953 -0.301

19
NC(=O)c1ccc(CO)nc1 conformer 2, 0.035 eV
N 3.462 0.130 0.584
C 2.542 0.899 -0.070
O 2.848 1.922 -0.650
C 1.137 0.391 -0.062
C 0.781 -0.925 0.235
C -0.554 -1.283 0.199
C -1.500 -0.312 -0.130
C -2.974 -0.635 -0.183
O -3.748 0.477 -0.535
N -1.168 0.944 -0.422
C 0.123 1.282 -0.393
H 4.376 0.536 0.680
H 3.169 -0.512 1.297
H 1.533 -1.668 0.461
H -0.868 -2.295 0.415
H -3.129 -1.443 -0.906
H -3.285 -1.011 0.796
H -3.119 1.199 -0.675
H 0.375 2.304 -0.641

19
NC(=O)c1ccc(CO)nc1 conformer 3, 0.079 eV
N 1.389 -1.398 3.025
C 1.713 -1.406 1.699
O 2.691 -1.990 1.276
C 0.780 -0.681 0.786
C 1.223 -0.359 -0.493
C 0.370 0.310 -1.354
C -0.910 0.626 -0.906
C -1.905 1.346 -1.769
O -1.313 1.651 -3.018
N -1.358 0.310 0.313
C -0.523 -0.330 1.131
H 2.078 -1.784 3.646
H 0.775 -0.697 3.393
H 2.225 -0.642 -0.785
H 0.669 0.586 -2.353
H -2.781 0.702 -1.888
H -2.224 2.250 -1.244
H -1.965 2.100 -3.557
H -0.934 -0.595 2.098